Calculated reaction enthalpies from bond strengths (gas phase, 298.15 K, bond dissociation enthalpies in kcal/mol, machine-learned potential, ±0.5 kcal/mol)

CC(=O)C(O)S(C)(=O)=O + N (ammonia) -> CS(=O)(=O)C(O)C(=O)CN + [H][H] (hydrogen)
Broken: C-H in CC(=O)C(O)S(C)(=O)=O 95.9, N-H in N (ammonia) 107.2
Formed: C-N in CS(=O)(=O)C(O)C(=O)CN 80.2, H-H in [H][H] (hydrogen) 104.1
ΔH = 203.1 - 184.3 = 18.8 kcal/mol